Conformers, computed (isolated molecules, atoms numbered as in the SMILES, hydrogens last, ±0.1 kcal/mol):

**CC(C)(C)CC[C@H]1O[C@@](C)(C#N)CCCS1**

| conformer | shape | ΔE (kcal/mol) |
| --- | --- | --- |
| 1 | C1-C2-C5-C6 59°; C2-C5-C6-C7 -179°; C5-C6-C7-O8 162° | 0.00 |
| 2 | C1-C2-C5-C6 59°; C2-C5-C6-C7 179°; C5-C6-C7-O8 67° | 0.09 |
| 3 | C1-C2-C5-C6 -56°; C2-C5-C6-C7 -171°; C5-C6-C7-O8 -52° | 0.81 |
| 4 | C1-C2-C5-C6 67°; C2-C5-C6-C7 -173°; C5-C6-C7-O8 60° | 1.04 |
| 5 | C1-C2-C5-C6 43°; C2-C5-C6-C7 64°; C5-C6-C7-O8 49° | 1.37 |

**CC(C)(C)CC[C@H]1c2cn[nH]c2C[C@H]1C(=O)N[C@H]1CCCCS1**

| conformer | shape | ΔE (kcal/mol) |
| --- | --- | --- |
| 1 | C1-C2-C5-C6 -66°; C2-C5-C6-C7 172°; C5-C6-C7-C8 174°; C13-C14-C15-O16 -133°; C14-C15-N17-C18 170°; N17 on C18 equatorial | 0.00 |
| 2 | C1-C2-C5-C6 -174°; C2-C5-C6-C7 -176°; C5-C6-C7-C8 72°; C13-C14-C15-O16 -135°; C14-C15-N17-C18 172°; N17 on C18 equatorial | 0.44 |
| 3 | C1-C2-C5-C6 -62°; C2-C5-C6-C7 177°; C5-C6-C7-C8 66°; C13-C14-C15-O16 -163°; C14-C15-N17-C18 167°; N17 on C18 equatorial | 1.28 |
| 4 | C1-C2-C5-C6 -62°; C2-C5-C6-C7 177°; C5-C6-C7-C8 66°; C13-C14-C15-O16 35°; C14-C15-N17-C18 -173°; N17 on C18 equatorial | 1.96 |
| 5 | C1-C2-C5-C6 -179°; C2-C5-C6-C7 -175°; C5-C6-C7-C8 -50°; C13-C14-C15-O16 21°; C14-C15-N17-C18 -5°; N17 on C18 equatorial | 2.51 |